# Vibrations of C#CC/C=C\C=C/CC=C, C10H12 (calculated, isolated molecules, harmonic)

Harmonic vibrations (cm^-1): 11, 24, 35, 110, 149, 178, 224, 261, 316, 333, 427, 497, 515, 563, 601, 643, 652, 658, 740, 805, 894, 926, 940, 949, 960, 974, 983, 1008, 1022, 1041, 1096, 1134, 1218, 1242, 1268, 1295, 1320, 1326, 1348, 1396, 1448, 1472, 1479, 1493, 1651, 1689, 1707, 2177, 3033, 3039, 3068, 3108, 3145, 3155, 3157, 3163, 3179, 3185, 3242, 3465
Zero-point energy: 116.0 kcal/mol
Entropy at 298.15 K (vibrations below 60 cm^-1 counted as 60): 439.8 J/(mol K)
Rotational constants (GHz): 2.983, 0.493, 0.459